**Vibrations, calculated (gas phase, harmonic)**

**CC(C)(C)c1nccc(CN)n1, C9H15N3**

Harmonic vibrations (cm^-1): 24, 42, 117, 129, 183, 222, 245, 275, 281, 294, 309, 330, 342, 377, 395, 464, 489, 560, 570, 691, 730, 825, 831, 847, 896, 914, 953, 959, 967, 969, 1005, 1008, 1051, 1053, 1112, 1123, 1161, 1213, 1220, 1247, 1257, 1279, 1340, 1379, 1393, 1399, 1402, 1418, 1440, 1468, 1482, 1488, 1491, 1495, 1505, 1508, 1531, 1614, 1621, 1671, 3030, 3032, 3039, 3049, 3101, 3103, 3106, 3114, 3126, 3129, 3135, 3167, 3206, 3492, 3576
Zero-point energy: 616 kJ/mol
Entropy at 298.15 K (vibrations below 60 cm^-1 counted as 60): 454.7 J/(mol K)
Rotational constants (GHz): 1.495, 0.674, 0.528

**O[C@H]1CC[C@@H](Br)C1, C5H9BrO**

Harmonic vibrations (cm^-1): 94, 129, 262, 298, 393, 429, 440, 536, 642, 766, 801, 838, 902, 932, 978, 991, 1036, 1090, 1097, 1156, 1183, 1217, 1243, 1266, 1303, 1322, 1336, 1350, 1362, 1453, 1472, 1487, 1502, 3033, 3038, 3073, 3100, 3120, 3128, 3131, 3144, 3794
Zero-point energy: 358 kJ/mol
Entropy at 298.15 K (vibrations below 60 cm^-1 counted as 60): 355.0 J/(mol K)
Rotational constants (GHz): 2.811, 1.324, 1.138

**C[S@](=O)/C=C\c1ccc(C(F)(F)F)cc1, C10H9F3OS**

Harmonic vibrations (cm^-1): 5, 35, 52, 66, 107, 134, 196, 211, 231, 255, 297, 316, 344, 378, 404, 417, 476, 532, 557, 584, 607, 624, 652, 706, 714, 738, 767, 794, 843, 865, 887, 952, 976, 981, 987, 1012, 1036, 1090, 1097, 1135, 1173, 1179, 1207, 1215, 1237, 1331, 1333, 1352, 1360, 1382, 1442, 1456, 1474, 1556, 1616, 1652, 1669, 3043, 3142, 3150, 3161, 3169, 3183, 3185, 3211, 3214
Zero-point energy: 450 kJ/mol
Entropy at 298.15 K (vibrations below 60 cm^-1 counted as 60): 502.6 J/(mol K)
Rotational constants (GHz): 1.344, 0.223, 0.207